## Computed bond strengths (gas phase, 298.15 K, from a machine-learned potential, ±0.4 kcal/mol)

### OCCC=CF

bond	radicals formed	bond dissociation enthalpy (kcal/mol)
C-C	[CH2]O + [CH2]C=CF	72.5
C-H	OC[CH]C=CF + [H]	87.8
C-H	O[CH]CC=CF + [H]	95.0
C-O	[OH] + [CH2]CC=CF	95.1
C-C	[CH2]CO + [CH]=CF	105.2
O-H	[O]CCC=CF + [H]	106.1
C-H	OCC[C]=CF + [H]	111.3
C-H	OCCC=[C]F + [H]	113.0
C-F	[CH]=CCCO + [F]	123.8

### SC=CCC1CC1

bond	radicals formed	bond dissociation enthalpy (kcal/mol)
S-H	[S]C=CCC1CC1 + [H]	79.5
C-C	[CH2]C=CS + [CH]1CC1	81.3
C-H	SC=C[CH]C1CC1 + [H]	81.7
C-S	[SH] + [CH]=CCC1CC1	86.8
C-C	[CH]=CS + [CH2]C1CC1	98.3
C-H	S[C]=CCC1CC1 + [H]	104.7
C-H	SC=CC[C]1CC1 + [H]	106.4
C-H	SC=[C]CC1CC1 + [H]	108.0
C-H	SC=CCC1[CH]C1 + [H]	108.9

### SCC=CCCl

bond	radicals formed	bond dissociation enthalpy (kcal/mol)
C-S	[SH] + [CH2]C=CCCl	60.1
C-Cl	[CH2]C=CCS + [Cl]	69.3
C-H	S[CH]C=CCCl + [H]	82.2
C-H	SCC=C[CH]Cl + [H]	83.9
S-H	[S]CC=CCCl + [H]	87.8
C-C	[CH2]S + [CH]=CCCl	95.9
C-C	[CH]=CCS + [CH2]Cl	99.8
C-H	SC[C]=CCCl + [H]	108.6
C-H	SCC=[C]CCl + [H]	109.1

### [N-]=[N+]=CC=CCC(N)=O

bond	radicals formed	bond dissociation enthalpy (kcal/mol)
C-C	[CH2]C=CC=[N+]=[N-] + N[C]=O	66.1
C-H	[N-]=[N+]=CC=C[CH]C(N)=O + [H]	75.1
C-H	[N-]=[N+]=C[C]=CCC(N)=O + [H]	90.0
C-H	[N-]=[N+]=[C]C=CCC(N)=O + [H]	91.7
C-C	[CH]=CC=[N+]=[N-] + [CH2]C(N)=O	98.9
C-N	[N-]=[N+]=CC=CC[C]=O + [NH2]	99.0
C-C	[CH]=[N+]=[N-] + [CH]=CCC(N)=O	103.3
C-H	[N-]=[N+]=CC=[C]CC(N)=O + [H]	109.8
N-H	[N-]=[N+]=CC=CCC([NH])=O + [H]	112.4

### [N-]=[N+]=CC=CCO

bond	radicals formed	bond dissociation enthalpy (kcal/mol)
C-O	[CH2]C=CC=[N+]=[N-] + [OH]	72.8
C-H	[N-]=[N+]=CC=C[CH]O + [H]	74.9
C-H	[N-]=[N+]=C[C]=CCO + [H]	92.0
C-H	[N-]=[N+]=[C]C=CCO + [H]	93.3
C-C	[CH]=CC=[N+]=[N-] + [CH2]O	99.0
C-C	[CH]=[N+]=[N-] + [CH]=CCO	102.9
O-H	[N-]=[N+]=CC=CC[O] + [H]	105.4
C-H	[N-]=[N+]=CC=[C]CO + [H]	110.8

### [N-]=[N+]=NC(=O)C=CCF

bond	radicals formed	bond dissociation enthalpy (kcal/mol)
C-N	[N]=[N+]=[N-] + O=[C]C=CCF	78.5
C-H	[N-]=[N+]=NC(=O)C=C[CH]F + [H]	81.4
C-F	[CH2]C=CC(=O)N=[N+]=[N-] + [F]	94.4
C-C	[N-]=[N+]=N[C]=O + [CH]=CCF	103.1
C-C	[CH]=CC(=O)N=[N+]=[N-] + [CH2]F	103.7
C-H	[N-]=[N+]=NC(=O)C=[C]CF + [H]	111.4
C-H	[N-]=[N+]=NC(=O)[C]=CCF + [H]	114.0

### [N-]=[N+]=NC=CCC1CC1

bond	radicals formed	bond dissociation enthalpy (kcal/mol)
C-H	[N-]=[N+]=NC=C[CH]C1CC1 + [H]	81.0
C-C	[CH2]C=CN=[N+]=[N-] + [CH]1CC1	81.0
C-N	[N]=[N+]=[N-] + [CH]=CCC1CC1	86.6
C-C	[CH]=CN=[N+]=[N-] + [CH2]C1CC1	100.0
C-H	[N-]=[N+]=NC=CC[C]1CC1 + [H]	106.6
C-H	[N-]=[N+]=N[C]=CCC1CC1 + [H]	108.6
C-H	[N-]=[N+]=NC=CCC1[CH]C1 + [H]	108.8
C-H	[N-]=[N+]=NC=[C]CC1CC1 + [H]	111.1

### [SiH3]C=CCS

bond	radicals formed	bond dissociation enthalpy (kcal/mol)
C-S	[CH2]C=C[SiH3] + [SH]	60.0
C-H	[SiH3]C=C[CH]S + [H]	81.3
S-H	[SiH3]C=CC[S] + [H]	87.7
Si-H	[SiH2]C=CCS + [H]	90.3
C-C	[CH]=C[SiH3] + [CH2]S	92.5
C-Si	[SiH3] + [CH]=CCS	97.8
C-H	[SiH3][C]=CCS + [H]	103.7
C-H	[SiH3]C=[C]CS + [H]	105.9